Bond strengths (calculated, gas phase, 298.15 K, ±0.02 eV)

CC(Br)CC#N

bond: radicals formed; bond dissociation enthalpy (eV)
C-C: methyl radical ([CH3]) + N#CC[CH]Br; 3.960
C-Br: C[CH]CC#N + bromine atom ([Br]); 3.062
C-C: C[CH]Br + [CH2]C#N; 3.528
C-C: [CH2]C(C)Br + [C]#N; 5.093
C-H: [CH2]C(Br)CC#N + hydrogen atom ([H]); 4.362
C-H: C[C](Br)CC#N + hydrogen atom ([H]); 4.260
C-H: CC(Br)[CH]C#N + hydrogen atom ([H]); 4.013

CC(=O)C1CNC(F)O1

C-C: methyl radical ([CH3]) + O=[C]C1CNC(F)O1; 3.774
C-C: acetyl radical (C[C]=O) + FC1NC[CH]O1; 3.505
C-F: CC(=O)C1CN[CH]O1 + fluorine atom ([F]); 5.180
C-H: [CH2]C(=O)C1CNC(F)O1 + hydrogen atom ([H]); 4.157
C-H: CC(=O)[C]1CNC(F)O1 + hydrogen atom ([H]); 3.666
C-H: CC(=O)C1[CH]NC(F)O1 + hydrogen atom ([H]); 4.045
N-H: CC(=O)C1C[N]C(F)O1 + hydrogen atom ([H]); 4.294
C-H: CC(=O)C1CN[C](F)O1 + hydrogen atom ([H]); 4.376